Tautomers, computed (isolated molecules, 298.15 K, ±1.5 to 3 kJ/mol)

{"tautomer_a": "C=CCC(=O)CC(F)(F)F", "tautomer_b": "CC=CC(O)=CC(F)(F)F", "delta_h_a_to_b_kj_per_mol": 11, "delta_g_a_to_b_kj_per_mol": 12}
{"tautomer_a": "C=CCC(=O)CC(F)(F)F", "tautomer_b": "C=CC=C(O)CC(F)(F)F", "delta_h_a_to_b_kj_per_mol": 17, "delta_g_a_to_b_kj_per_mol": 19}
{"tautomer_a": "C=CCC(=O)CC(F)(F)F", "tautomer_b": "CC=CC(=O)CC(F)(F)F", "delta_h_a_to_b_kj_per_mol": -19, "delta_g_a_to_b_kj_per_mol": -20}
{"tautomer_a": "C=CCC(=O)CC(F)(F)F", "tautomer_b": "C=CCC(O)=CC(F)(F)F", "delta_h_a_to_b_kj_per_mol": 32, "delta_g_a_to_b_kj_per_mol": 33}
{"tautomer_a": "O=C(O)C1CC1C=Cc1ccc(C(F)(F)F)cc1", "tautomer_b": "OC(O)=C1CC1C=Cc1ccc(C(F)(F)F)cc1", "delta_h_a_to_b_kj_per_mol": 158, "delta_g_a_to_b_kj_per_mol": 153}
{"tautomer_a": "C#CCNC(=O)NC(=C)C", "tautomer_b": "C#CCN=C(O)NC(=C)C", "delta_h_a_to_b_kj_per_mol": 62, "delta_g_a_to_b_kj_per_mol": 64}
{"tautomer_a": "C#CCNC(=O)NC(=C)C", "tautomer_b": "C#CCNC(=O)N=C(C)C", "delta_h_a_to_b_kj_per_mol": -11, "delta_g_a_to_b_kj_per_mol": -14}
{"tautomer_a": "C#CCNC(=O)NC(=C)C", "tautomer_b": "C#CCN=C(O)N=C(C)C", "delta_h_a_to_b_kj_per_mol": 45, "delta_g_a_to_b_kj_per_mol": 46}
{"tautomer_a": "C#CCNC(=O)NC(=C)C", "tautomer_b": "C#CCNC(O)=NC(=C)C", "delta_h_a_to_b_kj_per_mol": 52, "delta_g_a_to_b_kj_per_mol": 55}
{"tautomer_a": "CC(NC(=O)c1ccccc1)C(=O)O", "tautomer_b": "CC(N=C(O)c1ccccc1)C(=O)O", "delta_h_a_to_b_kj_per_mol": 55, "delta_g_a_to_b_kj_per_mol": 58}
{"tautomer_a": "CC(NC(=O)c1ccccc1)C(=O)O", "tautomer_b": "CC(NC(=O)c1ccccc1)=C(O)O", "delta_h_a_to_b_kj_per_mol": 82, "delta_g_a_to_b_kj_per_mol": 85}
{"tautomer_a": "CC(NC(=O)c1ccccc1)C(=O)O", "tautomer_b": "CC(N=C(O)c1ccccc1)=C(O)O", "delta_h_a_to_b_kj_per_mol": 146, "delta_g_a_to_b_kj_per_mol": 145}
{"tautomer_a": "CS(=O)CC(O)=CC(F)(F)F", "tautomer_b": "CS(=O)CC(=O)CC(F)(F)F", "delta_h_a_to_b_kj_per_mol": -23, "delta_g_a_to_b_kj_per_mol": -25}
{"tautomer_a": "CS(=O)CC(O)=CC(F)(F)F", "tautomer_b": "CS(=O)C=C(O)CC(F)(F)F", "delta_h_a_to_b_kj_per_mol": -9, "delta_g_a_to_b_kj_per_mol": -11}
{"tautomer_a": "CC(=O)Nc1cc(Cc2ccccc2)[nH]n1", "tautomer_b": "CC(=O)NC1=CC(=Cc2ccccc2)NN1", "delta_h_a_to_b_kj_per_mol": 117, "delta_g_a_to_b_kj_per_mol": 119}
{"tautomer_a": "CC(=O)Nc1cc(Cc2ccccc2)[nH]n1", "tautomer_b": "C=C(O)NC1=NN=C(Cc2ccccc2)C1", "delta_h_a_to_b_kj_per_mol": 148, "delta_g_a_to_b_kj_per_mol": 151}
{"tautomer_a": "CC(=O)Nc1cc(Cc2ccccc2)[nH]n1", "tautomer_b": "CC(=O)N=C1CC(Cc2ccccc2)=NN1", "delta_h_a_to_b_kj_per_mol": 58, "delta_g_a_to_b_kj_per_mol": 60}
{"tautomer_a": "CC(=O)Nc1cc(Cc2ccccc2)[nH]n1", "tautomer_b": "C=C(O)Nc1cc(Cc2ccccc2)[nH]n1", "delta_h_a_to_b_kj_per_mol": 100, "delta_g_a_to_b_kj_per_mol": 103}
{"tautomer_a": "CC(CC(N)=O)CC(=O)O", "tautomer_b": "CC(C=C(N)O)CC(=O)O", "delta_h_a_to_b_kj_per_mol": 108, "delta_g_a_to_b_kj_per_mol": 103}
{"tautomer_a": "CC(CC(N)=O)CC(=O)O", "tautomer_b": "CC(C=C(N)O)C=C(O)O", "delta_h_a_to_b_kj_per_mol": 194, "delta_g_a_to_b_kj_per_mol": 194}
{"tautomer_a": "CC(CC(N)=O)CC(=O)O", "tautomer_b": "CC(C=C(O)O)CC(=N)O", "delta_h_a_to_b_kj_per_mol": 141, "delta_g_a_to_b_kj_per_mol": 143}
{"tautomer_a": "CC(CC(N)=O)CC(=O)O", "tautomer_b": "CC(CC(=N)O)CC(=O)O", "delta_h_a_to_b_kj_per_mol": 53, "delta_g_a_to_b_kj_per_mol": 56}
{"tautomer_a": "CSCC(=O)OC[SiH3]", "tautomer_b": "CSC=C(O)OC[SiH3]", "delta_h_a_to_b_kj_per_mol": 109, "delta_g_a_to_b_kj_per_mol": 108}